## Acidities (computed, isolated molecules, 298.15 K, machine-learned potential, ±2 kJ/mol)

### O=C1CCC(O)CC1c1ccccc1

ion formed	atom	deprotonation enthalpy (kJ/mol)
O=C1CCC(O)C[C-]1c1ccccc1	C	1456
O=C1[CH-]CC(O)CC1c1ccccc1	C	1506
O=C1CCC([O-])CC1c1ccccc1	O	1511

### O=C1CCC(S)CC1C(F)(F)F

ion formed	atom	deprotonation enthalpy (kJ/mol)
O=C1CCC([S-])CC1C(F)(F)F	S	1405
O=C1CCC(S)C[C-]1C(F)(F)F	C	1448
O=C1[CH-]CC(S)CC1C(F)(F)F	C	1480

### O=C1CCC(S)CC1CO

ion formed	atom	deprotonation enthalpy (kJ/mol)
O=C1CCC([S-])CC1CO	S	1423
O=C1[CH-]CC(S)CC1CO	C	1468
O=C1CCC(S)C[C-]1CO	C	1474
O=C1CCC(S)CC1C[O-]	O	1510